Proton affinities, computed (isolated molecules, 298.15 K, ±1.8 kJ/mol):

FC(F)CO[SiH2]S

ion formed	atom	proton affinity (kJ/mol)
FC(F)CO[SiH2][SH2+]	S	788
FC(F)C[OH+][SiH2]S	O	769

CC(N=O)P(C)C

ion formed	atom	proton affinity (kJ/mol)
CC(N=O)[PH+](C)C	P	917